**Conformers (calculated, isolated molecules, atoms numbered as in the SMILES, hydrogens last, machine-learned potential, ±0.004 eV)**

O=C[C@@H]1C(=O)NC(=O)[C@@H]1O:

conformer  shape                                                                   energy above the lowest (eV)
1          O1-C2-C3-C4 97°; C7-C9-O10-H15 -60°; hydrogen bond O10-H···O1 2.08 Å    0.000
2          O1-C2-C3-C4 17°; C7-C9-O10-H15 31°                                      0.014
3          O1-C2-C3-C4 145°; C7-C9-O10-H15 -170°; hydrogen bond O10-H···O1 2.05 Å  0.026
4          O1-C2-C3-C4 -136°; C7-C9-O10-H15 58°                                    0.063

O=C[C@@H]1C(=O)NC(=O)[C@@H]1[N+](=O)[O-]:

conformer  shape                                 energy above the lowest (eV)
1          O1-C2-C3-C4 158°; C7-C9-N10-O11 -70°  0.000
2          O1-C2-C3-C4 36°; C7-C9-N10-O11 -18°   0.184

O=C[C@@H]1C(=O)NC(=O)[C@@H]1c1ccco1:

conformer  shape                                 energy above the lowest (eV)
1          O1-C2-C3-C4 169°; C7-C9-C10-C11 111°  0.000
2          O1-C2-C3-C4 17°; C7-C9-C10-C11 -5°    0.033
3          O1-C2-C3-C4 -119°; C7-C9-C10-C11 -3°  0.043
4          O1-C2-C3-C4 6°; C7-C9-C10-C11 126°    0.068

C=C[C@@H]1NC(=O)NC1=O:

conformer  shape              energy above the lowest (eV)
1          C1-C2-C3-N4 1°     0.000
2          C1-C2-C3-N4 -128°  0.017
3          C1-C2-C3-N4 131°   0.073

CC(=O)[C@@H]1NC(=O)NC1=O:

conformer  shape              energy above the lowest (eV)
1          C1-C2-C4-N5 -178°  0.000
2          C1-C2-C4-N5 67°    0.136

CC(C)[C@@H]1NC(=O)NC1=O:

conformer  shape              energy above the lowest (eV)
1          C1-C2-C4-N5 -66°   0.000
2          C1-C2-C4-N5 -177°  0.044